Computed reaction energies (isolated molecules, 298.15 K, ±0.6 kcal/mol)

{"reaction": "CCCC(C)(C)CN + methane (C) → CCCC(C)C + ethylamine (CCN)", "delta_h_kcal_per_mol": 4.5}
{"reaction": "CCCC(C)(C)CN + methane (C) → ethane (CC) + CCCC(C)CN", "delta_h_kcal_per_mol": 4.8}
{"reaction": "CCCC(C)(C)CN + chlorine (ClCl) → CCCC(C)(C)C(N)Cl + hydrogen chloride (Cl)", "delta_h_kcal_per_mol": -35.3}
{"reaction": "CCCC(C)(C)CN + chlorine (ClCl) → CC(C)(CN)CCCCl + hydrogen chloride (Cl)", "delta_h_kcal_per_mol": -29.3}